Binding of pairs of molecules, computed (isolated molecules, best geometry found, against the relaxed molecules far apart, from a machine-learned potential, ±0.4 kJ/mol):

pair,interaction energy (kJ/mol)
CC=O (acetaldehyde) with C1=CCC=C1 (cyclopentadiene),-16.2
c1cc[nH+]cc1 (pyridinium) with CNC (dimethylamine),-99.9